**Conformers of O=C1C[C@@H](S)CN1, computed (isolated molecules, atoms numbered as in the SMILES, hydrogens last, machine-learned potential, ±0.4 kJ/mol)**

| conformer | shape | relative energy (kJ/mol) |
| --- | --- | --- |
| 1 | C3-C4-S5-H11 58° | 0.00 |
| 2 | C3-C4-S5-H11 56° | 0.57 |
| 3 | C3-C4-S5-H11 -174° | 0.82 |
| 4 | C3-C4-S5-H11 178° | 3.40 |